## Enthalpies of homolysis (computed, isolated molecules, 298.15 K, some bonds left out, machine-learned potential, ±0.02 eV)

### COC(=O)COC(=O)C(N)S(C)(=O)=O

bond: radicals formed, enthalpy of homolysis (eV)
- C-S: COC(=O)COC(=O)[CH]N + C[S](=O)=O, 2.209
- C-H: COC(=O)COC(=O)[C](N)S(C)(=O)=O + [H], 3.556
- C-C: COC(=O)CO[C]=O + CS(=O)(=O)[CH]N, 3.576
- C-O: [CH2]C(=O)OC + CS(=O)(=O)C(N)C([O])=O, 3.736
- C-N: COC(=O)COC(=O)[CH]S(C)(=O)=O + [NH2], 3.771
- C-O: [CH3] + CS(=O)(=O)C(N)C(=O)OCC([O])=O, 3.921
- C-C: CO[C]=O + [CH2]OC(=O)C(N)S(C)(=O)=O, 3.976
- C-H: COC(=O)[CH]OC(=O)C(N)S(C)(=O)=O + [H], 4.039
- C-H: [CH2]OC(=O)COC(=O)C(N)S(C)(=O)=O + [H], 4.371
- C-O: C[O] + CS(=O)(=O)C(N)C(=O)OC[C]=O, 4.390
- C-O: COC(=O)C[O] + CS(=O)(=O)C(N)[C]=O, 4.490
- N-H: COC(=O)COC(=O)C([NH])S(C)(=O)=O + [H], 4.514
- C-H: [CH2]S(=O)(=O)C(N)C(=O)OCC(=O)OC + [H], 4.569

### CC(=O)C1CC(C(N)=O)CO1

- C-C: C[C]=O + NC(=O)C1C[CH]OC1, 3.408
- C-H: CC(=O)[C]1CC(C(N)=O)CO1 + [H], 3.534
- C-C: [CH3] + NC(=O)C1COC([C]=O)C1, 3.729
- C-C: CC(=O)C1C[CH]CO1 + N[C]=O, 3.736
- C-H: CC(=O)C1C[C](C(N)=O)CO1 + [H], 4.026
- C-H: CC(=O)C1CC(C(N)=O)[CH]O1 + [H], 4.144
- C-H: [CH2]C(=O)C1CC(C(N)=O)CO1 + [H], 4.165
- C-H: CC(=O)C1[CH]C(C(N)=O)CO1 + [H], 4.253
- C-N: CC(=O)C1CC([C]=O)CO1 + [NH2], 4.335
- N-H: CC(=O)C1CC(C([NH])=O)CO1 + [H], 4.932

### CN(C)c1nccnc1C(N)=O

- C-N: [CH3] + C[N]c1nccnc1C(N)=O, 3.295
- C-C: CN(C)c1[c]nccn1 + N[C]=O, 3.963
- C-H: [CH2]N(C)c1nccnc1C(N)=O + [H], 3.973
- C-N: C[N]C + NC(=O)c1[c]nccn1, 4.121
- C-N: CN(C)c1nccnc1[C]=O + [NH2], 4.437
- C-H: CN(C)c1n[c]cnc1C(N)=O + [H], 4.622
- C-H: CN(C)c1nc[c]nc1C(N)=O + [H], 4.754
- N-H: CN(C)c1nccnc1C([NH])=O + [H], 4.941

### C=Cc1ccc2cccc(C(C)C)c2c1

- C-C: C=Cc1ccc2cccc([CH]C)c2c1 + [CH3], 3.245
- C-H: C=Cc1ccc2cccc([C](C)C)c2c1 + [H], 3.853
- C-C: C=Cc1ccc2ccc[c]c2c1 + C[CH]C, 4.332
- C-H: [CH2]C(C)c1cccc2ccc(C=C)cc12 + [H], 4.398
- C-H: C=[C]c1ccc2cccc(C(C)C)c2c1 + [H], 4.447
- C-H: C=Cc1ccc2cc[c]c(C(C)C)c2c1 + [H], 4.833
- C-H: C=Cc1[c]c2c(C(C)C)cccc2cc1 + [H], 4.839
- C-H: [CH]=Cc1ccc2cccc(C(C)C)c2c1 + [H], 4.842
- C-H: C=Cc1[c]cc2cccc(C(C)C)c2c1 + [H], 4.868
- C-H: C=Cc1ccc2c[c]cc(C(C)C)c2c1 + [H], 4.880
- C-H: C=Cc1c[c]c2cccc(C(C)C)c2c1 + [H], 4.890
- C-H: C=Cc1ccc2[c]ccc(C(C)C)c2c1 + [H], 4.911
- C-C: [CH]=C + CC(C)c1cccc2cc[c]cc12, 5.053

### C=Cc1cccc2ccc(C(N)=O)cc12

- C-N: C=Cc1cccc2ccc([C]=O)cc12 + [NH2], 4.236
- C-H: C=[C]c1cccc2ccc(C(N)=O)cc12 + [H], 4.289
- C-C: C=Cc1cccc2cc[c]cc12 + N[C]=O, 4.376
- C-H: C=Cc1cccc2ccc(C(N)=O)[c]c12 + [H], 4.771
- N-H: C=Cc1cccc2ccc(C([NH])=O)cc12 + [H], 4.776
- C-H: C=Cc1cccc2c[c]c(C(N)=O)cc12 + [H], 4.818
- C-H: [CH]=Cc1cccc2ccc(C(N)=O)cc12 + [H], 4.857
- C-H: C=Cc1c[c]cc2ccc(C(N)=O)cc12 + [H], 4.891
- C-H: C=Cc1[c]ccc2ccc(C(N)=O)cc12 + [H], 4.896
- C-H: C=Cc1cccc2[c]cc(C(N)=O)cc12 + [H], 4.906
- C-H: C=Cc1cc[c]c2ccc(C(N)=O)cc12 + [H], 4.920
- C-C: [CH]=C + NC(=O)c1ccc2ccc[c]c2c1, 4.987

### C#CCNCC#C

- C-N: C#C[CH2] + C#CC[NH], 3.095
- C-H: C#C[CH]NCC#C + [H], 3.544
- N-H: C#CC[N]CC#C + [H], 4.224
- C-C: [C]#C + C#CCN[CH2], 5.070
- C-H: [C]#CCNCC#C + [H], 5.755